**Tautomeric equilibria, computed (gas phase, 298.15 K, ±0.02 eV)**

tautomer A: tautomer B, ΔH (A to B) (eV), ΔG (A to B) (eV), B at equilibrium (%)
- CC(C)(C)NC(=O)Nc1ccncc1: CC(C)(C)NC(O)=Nc1ccncc1, 0.552, 0.548, <1
- CC(C)(C)NC(=O)Nc1ccncc1: CC(C)(C)N=C(O)N=c1cc[nH]cc1, 1.224, 1.245, <1
- CC(C)(C)NC(=O)Nc1ccncc1: CC(C)(C)N=C(O)Nc1ccncc1, 0.793, 0.791, <1
- CC(C)(C)NC(=O)Nc1ccncc1: CC(C)(C)NC(=O)N=c1cc[nH]cc1, 0.488, 0.501, <1
- CC(C)NC(=O)NC(C)(C)C: CC(C)NC(O)=NC(C)(C)C, 0.828, 0.820, <1
- CC(C)NC(=O)NC(C)(C)C: CC(C)N=C(O)NC(C)(C)C, 0.762, 0.757, <1
- CCNC(=O)NC(=O)O: CCNC(O)=NC(=O)O, 0.438, 0.461, <1
- CCNC(=O)NC(=O)O: CCN=C(O)NC(=O)O, 0.725, 0.737, <1
- CCNC(=O)NC(=O)O: CCNC(=O)N=C(O)O, 0.444, 0.466, <1
- CCNC(=O)NC(=O)O: CCN=C(O)N=C(O)O, 1.039, 1.065, <1
- CCNC(=O)NC(C)C: CCNC(O)=NC(C)C, 0.753, 0.758, <1
- CCNC(=O)NC(C)C: CCN=C(O)NC(C)C, 0.747, 0.741, <1